**Conformers of CO[C@@H]1c2[nH]ncc2S[C@@H]2[C@H]1CC[C@H]2C(=O)N(C)c1cccs1 (computed, isolated molecules, atoms numbered as in the SMILES, hydrogens last, ±0.1 kcal/mol)**

conformer,shape,energy above the lowest (kcal/mol)
1,C1-O2-C3-C4 64°; C13-C14-C15-O16 56°; C14-C15-N17-C18 -180°; C15-N17-C19-C20 -83°,0.00
2,C1-O2-C3-C4 -161°; C13-C14-C15-O16 33°; C14-C15-N17-C18 -175°; C15-N17-C19-C20 97°,1.59
3,C1-O2-C3-C4 -160°; C13-C14-C15-O16 14°; C14-C15-N17-C18 1°; C15-N17-C19-C20 180°,2.25
4,C1-O2-C3-C4 -170°; C13-C14-C15-O16 104°; C14-C15-N17-C18 0°; C15-N17-C19-C20 178°,2.87
5,C1-O2-C3-C4 65°; C13-C14-C15-O16 15°; C14-C15-N17-C18 1°; C15-N17-C19-C20 1°,4.74